Conformers, calculated (isolated molecules, atoms numbered as in the SMILES, hydrogens last, ±0.4 kJ/mol)

CS(=O)(=O)Cc1ccc(N)cc1

| conformer | shape | ΔE (kJ/mol) |
| --- | --- | --- |
| 1 | C1-S2-C5-C6 -54°; S2-C5-C6-C7 -69°; C8-C9-N10-H20 -157° | 0.00 |
| 2 | C1-S2-C5-C6 180°; S2-C5-C6-C7 -89°; C8-C9-N10-H20 27° | 5.65 |

CS(=O)(=O)Cc1ccc([N+](=O)[O-])cc1

| conformer | shape | ΔE (kJ/mol) |
| --- | --- | --- |
| 1 | C1-S2-C5-C6 57°; S2-C5-C6-C7 69°; C8-C9-N10-O11 2° | 0.00 |
| 2 | C1-S2-C5-C6 -180°; S2-C5-C6-C7 -89°; C8-C9-N10-O11 -180° | 3.19 |